Computed positions (Å) and forces (eV/Å, ±0.009), distorted molecules. Atoms in the order of the SMILES, hydrogens last

O=C(O)C[C@H](F)C(=O)O:

Energy above the relaxed shape: 1.40 eV

atom x y z Fx Fy Fz
O1 1.55 0.81 -0.17 -0.11 -0.01 0.05
C2 1.02 0.53 0.87 0.23 0.11 -0.05
O3 1.51 0.88 2.07 -0.09 -0.04 -0.01
C4 -0.28 -0.23 1.00 0.68 -0.74 -0.31
C5 -0.74 -0.78 -0.32 1.22 -0.99 -0.37
F6 0.44 -2.02 -0.91 -2.97 3.18 1.36
C7 -0.94 0.30 -1.37 0.85 -0.49 -0.99
O8 -1.66 1.23 -1.15 0.01 -0.29 0.34
O9 -0.33 0.11 -2.54 -0.20 0.15 0.23
H10 2.32 1.38 1.91 0.00 -0.01 0.00
H11 -1.04 0.45 1.39 -0.16 -0.03 -0.14
H12 -0.15 -1.03 1.73 -0.02 0.04 0.03
H13 -1.70 -1.29 -0.20 0.49 -0.68 -0.26
H14 0.27 -0.64 -2.46 0.06 -0.19 0.11

Bond to hydrogen, length, relaxed length, force on H away from its neighbour:
O3–H10 0.97 0.97 -0.01
C4–H11 1.09 1.09 0.04
C4–H12 1.09 1.09 -0.01
C5–H13 1.09 1.09 -0.14
O9–H14 0.96 0.96 0.19

Brc1ccc(C2CC2)[nH]1:

Energy above the relaxed shape: 0.64 eV

atom x y z Fx Fy Fz
Br1 -2.39 1.42 3.19 0.00 -0.01 -0.01
C2 -1.40 0.36 2.02 0.01 0.02 0.00
C3 -0.83 -0.87 2.21 0.01 -0.01 0.00
C4 -0.18 -1.19 0.98 0.00 0.00 0.03
C5 -0.38 -0.15 0.10 0.17 -0.28 -0.06
C6 0.06 0.05 -1.29 0.88 -0.30 -1.09
C7 1.38 -0.58 -1.85 -0.39 3.70 9.93
C8 1.24 0.95 -1.57 -0.26 -1.18 -0.91
N9 -1.13 0.79 0.76 0.04 0.01 -0.04
H10 -0.88 -1.46 3.11 0.00 0.00 0.00
H11 0.36 -2.10 0.76 0.00 -0.01 -0.01
H12 -0.73 0.06 -2.03 -0.14 0.18 0.05
H13 1.43 -0.94 -2.73 0.27 -2.40 -6.20
H14 1.95 -1.06 -0.98 -0.67 0.33 -1.72
H15 1.20 1.56 -2.47 -0.13 0.18 0.07
H16 1.72 1.41 -0.72 0.22 -0.24 -0.02
H17 -1.40 1.69 0.39 -0.01 0.01 -0.01

Bond to hydrogen, length, relaxed length, force on H away from its neighbour:
C3–H10 1.08 1.08 0.00
C4–H11 1.08 1.08 0.01
C6–H12 1.08 1.08 0.07
C7–H13 0.95 1.08 6.65
C7–H14 1.15 1.09 -1.78
C8–H15 1.09 1.09 0.05
C8–H16 1.08 1.08 -0.02
N9–H17 1.01 1.01 0.02

NC[C@H]1CC[C@@H](Oc2ccccc2)C1:

Energy above the relaxed shape: 7.11 eV

atom x y z Fx Fy Fz
N1 1.93 3.65 -1.07 -3.75 -0.90 0.87
C2 1.52 2.44 -0.31 11.12 4.84 4.62
C3 0.24 2.32 -0.35 -13.96 -1.85 1.53
C4 -0.32 1.91 -1.65 -2.04 -0.89 -2.28
C5 -1.69 1.22 -1.37 0.63 -2.55 0.72
C6 -1.33 0.27 -0.15 -3.92 -1.42 -0.91
O7 -0.70 -0.94 -0.70 -1.63 4.98 -3.57
C8 -0.41 -1.88 0.05 0.58 -3.95 6.58
C9 -0.77 -1.89 1.50 3.07 -3.30 -0.17
C10 -0.14 -3.06 2.31 -5.46 6.40 1.05
C11 0.35 -4.09 1.63 0.49 -4.79 9.81
C12 0.51 -4.02 0.38 4.54 -5.00 -9.28
C13 0.32 -3.01 -0.48 -5.45 1.69 11.09
C14 -0.47 1.05 0.64 7.04 1.62 -1.05
H15 1.73 3.46 -2.00 -0.61 -0.09 -2.20
H16 2.85 3.78 -1.06 4.48 0.60 0.48
H17 1.96 2.75 0.78 -1.34 -0.74 -1.84
H18 2.12 1.59 -0.45 0.49 -1.59 -1.04
H19 -0.49 3.24 -0.15 2.25 -1.26 0.38
H20 -0.46 2.76 -2.32 -0.03 0.11 -0.05
H21 0.30 1.20 -2.23 0.14 -0.13 0.32
H22 -2.17 0.55 -2.09 0.69 0.31 -0.63
H23 -2.53 1.78 -1.04 -0.17 1.33 0.41
H24 -2.27 -0.05 0.52 1.83 0.43 -1.98
H25 -1.27 -1.13 2.10 0.32 -0.18 -0.76
H26 -0.54 -2.91 3.41 1.53 -1.12 -1.99
H27 0.65 -5.09 2.33 -0.70 2.72 -2.32
H28 1.08 -5.01 -0.10 -1.50 2.53 1.02
H29 0.59 -2.84 -1.31 3.80 0.93 -11.08
H30 -0.81 1.44 1.51 -1.32 1.18 2.28
H31 0.49 0.52 0.91 -1.10 0.09 0.02

Bond to hydrogen, length, relaxed length, force on H away from its neighbour:
N1–H15 0.97 1.01 2.25
N1–H16 0.93 1.02 4.52
C2–H17 1.22 1.10 -2.32
C2–H18 1.05 1.10 1.71
C3–H19 1.19 1.10 -2.29
C4–H20 1.09 1.09 0.12
C4–H21 1.11 1.10 -0.01
C5–H22 1.09 1.09 -0.08
C5–H23 1.06 1.09 0.96
C6–H24 1.20 1.09 -2.66
C9–H25 1.09 1.08 -0.69
C10–H26 1.18 1.08 -2.52
C11–H27 1.26 1.08 -3.62
C12–H28 1.24 1.08 -3.11
C13–H29 0.89 1.08 11.67
C14–H30 1.01 1.09 2.86
C14–H31 1.13 1.09 -0.97